Computed electron affinities of radicals (isolated molecules, 298.15 K, from a machine-learned potential, ±0.5 kcal/mol)

radical: anion, electron affinity (kcal/mol)
COC[CH]C(=O)N=[N+]=[N-]: COC[CH-]C(=O)N=[N+]=[N-], 58.1